**Geometry and vibrations of NC(=S)NO, CH4N2OS (computed, isolated molecules, Å, at the energy minimum)**

Frequencies (harmonic, cm-1): 172, 300, 327, 384, 437, 501, 599, 632, 681, 852, 1023, 1067, 1316, 1380, 1452, 1478, 1628, 3580, 3594, 3740, 3807
Zero-point energy: 41.4 kcal/mol
Entropy at 298.15 K (vibrations below 60 cm^-1 counted as 60): 313.6 J/(mol K)
Rotational constants (GHz): 9.225, 2.649, 2.086

9
NC(=S)NO CH4N2OS
S 1.875 1.074 1.031
H -1.470 0.557 -0.064
H 1.241 -1.394 0.125
N -0.659 1.078 0.217
N 0.591 -0.768 -0.327
C 0.523 0.456 0.311
O -0.656 -1.410 -0.520
H -0.755 1.952 0.698
H -0.689 -1.546 -1.471